Proton affinities, calculated (isolated molecules, 298.15 K, machine-learned potential, ±0.5 kcal/mol)

CCN1CCOC(SC)C1

| ion formed | atom | proton affinity (kcal/mol) |
| --- | --- | --- |
| CC[NH+]1CCOC(SC)C1 | N | 230.9 |
| CCN1CCOC([SH+]C)C1 | S | 203.5 |

CSc1cc(S(C)(=O)=O)no1

| ion formed | atom | proton affinity (kcal/mol) |
| --- | --- | --- |
| CSc1cc(S(C)(=O)=O)[nH+]o1 | N | 203.1 |
| CSc1cc(S(C)(=O)=[OH+])no1 | O | 192.5 |
| C[SH+]c1cc(S(C)(=O)=O)no1 | S | 180.3 |

Oc1c(Cl)nnnc1Cl

| ion formed | atom | proton affinity (kcal/mol) |
| --- | --- | --- |
| Oc1c(Cl)n[nH+]nc1Cl | N | 206.8 |
| Oc1c(Cl)nn[nH+]c1Cl | N | 201.3 |
| [OH2+]c1c(Cl)nnnc1Cl | O | 150.0 |

CNC1CCCCC1S

| ion formed | atom | proton affinity (kcal/mol) |
| --- | --- | --- |
| C[NH2+]C1CCCCC1S | N | 230.5 |

NC(=O)CC#CC1CO1

| ion formed | atom | proton affinity (kcal/mol) |
| --- | --- | --- |
| NC(=[OH+])CC#CC1CO1 | O | 208.5 |
| NC(=O)CC#CC1C[OH+]1 | O | 206.5 |

COC(=O)C1CN(C(C)=O)CCO1

| ion formed | atom | proton affinity (kcal/mol) |
| --- | --- | --- |
| COC(=O)C1CN(C(C)=[OH+])CCO1 | O | 216.9 |
| COC(=[OH+])C1CN(C(C)=O)CCO1 | O | 209.3 |
| COC(=O)C1CN(C(C)=O)CC[OH+]1 | O | 200.8 |